**Enthalpies of isomers, calculated (isolated molecules, 298.15 K)**

**C11H12FNO (±0.2 kcal/mol)**

isomer: relative enthalpy (kcal/mol)
- CC(=O)NC/C=C\c1cccc(F)c1: 2.0
- CC(=O)NC/C=C/c1cccc(F)c1: 0.0

**C16H22F3N3OS (±0.3 kcal/mol)**

- CN(c1ccccc1OC(F)(F)F)[C@H]1SCCCN[C@@H]2CCN[C@H]21: 5.2
- CN(c1ccccc1OC(F)(F)F)[C@H]1SCCCN[C@H]2CCN[C@H]12: 1.5
- CN(c1ccccc1OC(F)(F)F)[C@H]1SCCCN[C@H]2CCN[C@@H]12: 1.1
- CN(c1ccccc1OC(F)(F)F)[C@H]1SCCCN[C@@H]2CCN[C@@H]21: 0.0

**C8H11N3S (±0.5 kcal/mol)**

- C(=N\C1CCCC1)/c1cnns1: 33.7
- c1cnc(NC[C@H]2CCS2)cn1: 21.8
- C1C[C@H]2c3snnc3CC[C@H]2N1: 19.4
- CCNC(=S)Nc1ccncc1: 0.0

**C18H23NO3S (±0.3 kcal/mol)**

- O=C(O)O/N=C\[C@H]1CC[C@]2(SCc3ccccc3)CCCC[C@@H]12: 3.8
- O=C(O)O/N=C/[C@H]1CC[C@]2(SCc3ccccc3)CCCC[C@@H]12: 1.6
- O=C(O)O/N=C/[C@H]1CC[C@]2(SCc3ccccc3)CCCC[C@H]12: 0.3
- O=C(O)O/N=C\[C@H]1CC[C@]2(SCc3ccccc3)CCCC[C@H]12: 0.0

**C11H21ClN2O3Si (±0.3 kcal/mol)**

- CC(=O)NC[Si](C)(C)[C@H]1CCC[C@@](Cl)([N+](=O)[O-])C1: 1.0
- CC(=O)NC[Si](C)(C)[C@H]1CCC[C@](Cl)([N+](=O)[O-])C1: 0.0

**C3H5ClN2 (±0.3 kcal/mol)**

- Cl[C@H]1CCN=N1: 27.1
- ClC1=NNCC1: 25.3
- N=C=NCCCl: 14.8
- N#CCNCCl: 10.3
- N#C[C@H](Cl)CN: 8.9
- N#C[C@H](N)CCl: 6.7
- C[C@](N)(Cl)C#N: 3.7
- N#CC[C@H](N)Cl: 0.0

**C16H11N3OS (±0.3 kcal/mol)**

- N#Cc1ccnc2c1cc(SC/C=N\O)c1ccccc12: 2.1
- N#Cc1ccnc2c1cc(SC/C=N/O)c1ccccc12: 0.0

**C7H14N2O (±0.2 kcal/mol)**

- NC[C@H]1C[C@@H](N)CCC1=O: 0.4
- NC[C@H]1C[C@H](N)CCC1=O: 0.0